## Reaction enthalpies from bond strengths, computed (gas phase, 298.15 K, bond dissociation enthalpies in kcal/mol, machine-learned potential, ±0.5 kcal/mol)

COC(C)(C)OC + Br -> CBr + COC(C)(C)O; broken C-O in COC(C)(C)OC 83.5, Br-H in Br 87.2; formed C-Br in CBr 70.2, O-H in COC(C)(C)O 106.8; ΔH 170.7 - 177.0 = -6.3 kcal/mol

N=COc1ccccc1 + [H][H] -> c1ccccc1 + N=CO; broken C-O in N=COc1ccccc1 92.2, H-H in [H][H] 104.1; formed C-H in c1ccccc1 112.6, O-H in N=CO 102.4; ΔH 196.3 - 215.0 = -18.7 kcal/mol

C#CC1COOO1 + CCl -> CC#CC1COOO1 + Cl; broken C-H in C#CC1COOO1 134.1, C-Cl in CCl 83.6; formed C-C in CC#CC1COOO1 127.5, H-Cl in Cl 103.0; ΔH 217.7 - 230.5 = -12.8 kcal/mol

CN(C)C1C=CC=C1 + ClCl -> Cl + CN(C)C1(Cl)C=CC=C1; broken H-C in CN(C)C1C=CC=C1 65.5, Cl-Cl in ClCl 57.8; formed H-Cl in Cl 103.0, C-Cl in CN(C)C1(Cl)C=CC=C1 52.9; ΔH 123.3 - 155.9 = -32.6 kcal/mol

Clc1cocn1 + S -> Sc1ocnc1Cl + [H][H]; broken C-H in Clc1cocn1 123.2, S-H in S 90.9; formed C-S in Sc1ocnc1Cl 97.7, H-H in [H][H] 104.1; ΔH 214.1 - 201.8 = 12.3 kcal/mol